## Acidities (computed, gas phase, 298.15 K, machine-learned potential, ±2 kJ/mol)

### CCCC(=S)OCS(C)(=O)=O

| ion formed | atom | deprotonation enthalpy (kJ/mol) |
| --- | --- | --- |
| CCCC(=S)O[CH-]S(C)(=O)=O | C | 1484 |
| [CH2-]S(=O)(=O)COC(=S)CCC | C | 1490 |

### CCCOC(=S)CNC(C)=O

| ion formed | atom | deprotonation enthalpy (kJ/mol) |
| --- | --- | --- |
| CCCOC(=S)C[N-]C(C)=O | N | 1476 |
| [CH2-]C(=O)NCC(=S)OCCC | C | 1547 |